Bond strengths (calculated, isolated molecules, 298.15 K, machine-learned potential, ±2 kJ/mol)

**CS(=O)(=O)CC=CCC1CC1**

| bond | radicals formed | bond dissociation enthalpy (kJ/mol) |
| --- | --- | --- |
| C-S | [CH3] + O=[S](=O)CC=CCC1CC1 | 302.6 |
| C-S | C[S](=O)=O + [CH2]C=CCC1CC1 | 246.5 |
| C-C | [CH2]S(C)(=O)=O + [CH]=CCC1CC1 | 441.8 |
| C-C | [CH]=CCS(C)(=O)=O + [CH2]C1CC1 | 415.8 |
| C-C | [CH2]C=CCS(C)(=O)=O + [CH]1CC1 | 352.1 |
| C-H | [CH2]S(=O)(=O)CC=CCC1CC1 + [H] | 437.1 |
| C-H | CS(=O)(=O)[CH]C=CCC1CC1 + [H] | 366.7 |
| C-H | CS(=O)(=O)C[C]=CCC1CC1 + [H] | 460.3 |
| C-H | CS(=O)(=O)CC=[C]CC1CC1 + [H] | 454.1 |
| C-H | CS(=O)(=O)CC=C[CH]C1CC1 + [H] | 352.4 |
| C-H | CS(=O)(=O)CC=CC[C]1CC1 + [H] | 445.7 |
| C-H | CS(=O)(=O)CC=CCC1[CH]C1 + [H] | 455.6 |

**CS(=O)(=O)CC=CCC=O**

| bond | radicals formed | bond dissociation enthalpy (kJ/mol) |
| --- | --- | --- |
| C-S | [CH3] + O=CCC=CC[S](=O)=O | 306.6 |
| C-S | C[S](=O)=O + [CH2]C=CCC=O | 248.5 |
| C-C | [CH2]S(C)(=O)=O + [CH]=CCC=O | 443.8 |
| C-C | [CH]=CCS(C)(=O)=O + [CH2]C=O | 398.6 |
| C-C | [CH2]C=CCS(C)(=O)=O + [CH]=O | 289.2 |
| C-H | [CH2]S(=O)(=O)CC=CCC=O + [H] | 436.1 |
| C-H | CS(=O)(=O)[CH]C=CCC=O + [H] | 371.7 |
| C-H | CS(=O)(=O)C[C]=CCC=O + [H] | 457.3 |
| C-H | CS(=O)(=O)CC=[C]CC=O + [H] | 458.8 |
| C-H | CS(=O)(=O)CC=C[CH]C=O + [H] | 338.6 |
| C-H | CS(=O)(=O)CC=CC[C]=O + [H] | 375.9 |